**Computed geometry (gas phase, Å, at the energy minimum)**

CCO[C@H]1CCC[C@H](Sc2ccccc2F)CC[C@H]1F, C16H22F2OS:

Rotational constants (GHz): 0.613, 0.142, 0.130

42
C16H22F2OS
S 0.51 -0.91 -2.85
C 0.43 2.36 3.52
H -0.23 -1.72 -0.19
C -1.19 -0.17 0.91
C 1.64 -4.67 -1.88
O 0.17 2.98 2.28
F -0.67 3.74 -0.27
H 2.56 -5.16 -1.60
C 0.61 2.07 -1.34
H 1.27 4.15 4.34
H -1.52 1.77 -1.50
H 1.37 1.80 3.46
H 0.73 2.98 5.55
H -0.85 -0.66 1.83
H -1.93 1.83 0.47
H -1.74 1.49 2.15
H 1.26 3.46 0.16
F -1.84 -2.78 -2.91
C -0.69 -3.39 -2.57
H 0.77 -0.31 -0.01
C 0.08 2.05 1.21
C 0.38 2.85 -0.05
H 0.89 1.32 1.32
H 0.45 -6.45 -1.78
C -1.27 1.34 1.18
C -0.64 -0.19 -1.61
C 1.64 -3.30 -2.12
C -0.72 -4.74 -2.32
H -1.66 -5.28 -2.41
H -0.66 1.46 -2.97
C 0.47 -2.63 -2.47
H -0.37 1.63 3.76
H 0.93 2.81 -2.08
C 0.46 -5.39 -1.97
H 2.55 -2.72 -2.03
H -1.64 -0.56 -1.85
H -0.45 3.95 4.66
C -0.26 -0.63 -0.21
C 0.50 3.43 4.58
H 1.46 1.40 -1.20
C -0.61 1.32 -1.89
H -2.20 -0.55 0.72

CCO[C@H]1CCC[C@@H](Sc2ccccc2F)CC[C@H]1F, C16H22F2OS:

Rotational constants (GHz): 0.676, 0.135, 0.126

42
C16H22F2OS
H 4.38 3.99 2.54
H -0.43 -2.56 -0.10
H 2.46 1.17 5.15
H -6.07 -0.18 -3.12
S 3.32 -0.34 0.57
H -4.15 0.74 -1.86
C 1.52 -1.84 -0.68
F -1.41 1.39 -1.55
C -1.78 0.39 -0.64
H 1.23 -1.19 1.35
H -5.09 -1.57 -3.62
H 1.98 -1.45 -1.59
C 0.13 -2.38 -1.02
H -2.41 -1.62 -0.68
H 3.47 3.42 4.78
F 2.29 -0.67 3.39
C 0.71 0.48 0.09
H -2.74 0.70 -0.24
H -0.94 -0.54 1.08
C 3.94 3.02 2.72
C 3.43 2.70 3.97
C 3.32 0.83 1.88
C 2.86 1.45 4.19
C -4.16 -0.31 -2.14
H 1.14 1.32 0.64
C 3.88 2.09 1.68
C 1.55 -0.76 0.40
H -4.68 0.05 -4.19
H 0.81 0.74 -0.96
H 0.27 -3.36 -1.47
C -0.70 -1.52 -1.99
C 2.83 0.54 3.15
H 4.26 2.34 0.70
C -1.97 -0.91 -1.40
H -1.01 1.20 1.15
H -0.10 -0.73 -2.44
O -2.86 -0.75 -2.49
H -4.53 -0.89 -1.28
H -1.05 -2.14 -2.82
C -5.06 -0.52 -3.34
C -0.77 0.37 0.49
H 2.14 -2.67 -0.33

COC(=O)[C@]1(S)CCCC[C@H](/C=N/O)C1, C10H17NO3S:

Rotational constants (GHz): 0.636, 0.381, 0.304

32
C10H17NO3S
C -1.18 -1.84 -0.58
O -1.10 4.02 2.16
S -1.33 0.21 -2.35
C -3.14 -2.73 0.33
H 3.10 0.60 -1.05
C 1.99 1.12 0.71
H 2.59 2.03 0.82
C 0.94 -0.94 -1.54
H 0.76 3.63 0.82
C 2.77 0.12 -0.12
C 2.04 -1.17 -0.50
H -1.40 0.74 0.43
O -0.75 -2.96 -0.69
H -2.61 -3.28 1.10
H -4.08 -2.34 0.71
C -0.44 -0.57 -0.96
H 0.71 1.79 -0.90
H 1.26 -0.13 -2.21
H 1.63 -1.66 0.39
H -3.30 -3.37 -0.53
H 0.80 -1.82 -2.15
C 0.14 2.74 0.88
H 3.68 -0.14 0.43
H 2.76 -1.86 -0.93
C 0.60 1.51 0.15
N -0.92 2.75 1.57
O -2.39 -1.57 -0.06
H -0.15 -0.24 1.15
H -1.93 3.90 2.64
H 1.84 0.73 1.72
C -0.40 0.36 0.26
H -2.50 0.37 -1.71